# Computed heats of reaction (isolated molecules, 298.15 K, from a machine-learned potential, ±2 kJ/mol)

reaction: type | heat of reaction (kJ/mol)
- COC(C)CCO = COC(C)CC=O + [H][H]: loss of hydrogen from the alcohol | 78.5